**Conformers (computed, isolated molecules, atoms numbered as in the SMILES, hydrogens last, ±0.1 kcal/mol)**

C1CSC[C@H]2NC[C@@H]2C1

| conformer | shape | relative energy (kcal/mol) |
| --- | --- | --- |
| 1 | differs in other angles | 0.00 |
| 2 | differs in other angles | 0.70 |
| 3 | differs in other angles | 2.39 |

C#CC/N=C/CS

| conformer | shape | relative energy (kcal/mol) |
| --- | --- | --- |
| 1 | C2-C3-N4-C5 -117°; N4-C5-C6-S7 -114°; C5-C6-S7-H14 61° | 0.00 |
| 2 | C2-C3-N4-C5 118°; N4-C5-C6-S7 -115°; C5-C6-S7-H14 63° | 0.09 |
| 3 | C2-C3-N4-C5 -118°; N4-C5-C6-S7 -119°; C5-C6-S7-H14 -75° | 1.39 |

C#CC/N=C\CS

| conformer | shape | relative energy (kcal/mol) |
| --- | --- | --- |
| 1 | C2-C3-N4-C5 68°; N4-C5-C6-S7 -115°; C5-C6-S7-H14 65° | 0.00 |
| 2 | C2-C3-N4-C5 -73°; N4-C5-C6-S7 -120°; C5-C6-S7-H14 62° | 0.76 |
| 3 | C2-C3-N4-C5 -77°; N4-C5-C6-S7 -88°; C5-C6-S7-H14 -56° | 1.25 |
| 4 | C2-C3-N4-C5 -81°; N4-C5-C6-S7 -92°; C5-C6-S7-H14 -171° | 1.86 |